Reaction enthalpies from bond strengths, calculated (isolated molecules, 298.15 K, bond dissociation enthalpies in kJ/mol, ±2 kJ/mol)

CC(C)(C)C=CC1CC1 + methane (C) -> methylcyclopropane (CC1CC1) + C=CC(C)(C)C; broken C-C in CC(C)(C)C=CC1CC1 457, C-H in methane (C) 438; formed C-C in methylcyclopropane (CC1CC1) 412, C-H in C=CC(C)(C)C 463; ΔH 895 - 875 = 20 kJ/mol

CC(C)(C)C=CC=O + hydrogen peroxide (OO) -> CC(C)(C)C=C(O)C=O + water (O); broken C-H in CC(C)(C)C=CC=O 471, O-O in hydrogen peroxide (OO) 210; formed C-O in CC(C)(C)C=C(O)C=O 478, H-O in water (O) 496; ΔH 681 - 974 = -293 kJ/mol

CC(C)(C)C=CCC(=O)O + chloromethane (CCl) -> methane (C) + CC(C)(C=CCC(=O)O)CCl; broken H-C in CC(C)(C)C=CCC(=O)O 428, C-Cl in chloromethane (CCl) 350; formed H-C in methane (C) 438, C-Cl in CC(C)(C=CCC(=O)O)CCl 358; ΔH 778 - 796 = -18 kJ/mol

CC(C)(C)C=CCF + hydrogen peroxide (OO) -> tert-butanol (CC(C)(C)O) + OC=CCF; broken C-C in CC(C)(C)C=CCF 414, O-O in hydrogen peroxide (OO) 210; formed C-O in tert-butanol (CC(C)(C)O) 402, C-O in OC=CCF 463; ΔH 624 - 865 = -241 kJ/mol

CC(C)(C)C=CCN + hydrogen fluoride (F) -> NCF + C=CC(C)(C)C; broken C-C in CC(C)(C)C=CCN 389, F-H in hydrogen fluoride (F) 570; formed C-F in NCF 475, C-H in C=CC(C)(C)C 463; ΔH 959 - 938 = 21 kJ/mol

CC(C)C=CCCl + hydrogen fluoride (F) -> fluoromethane (CF) + CCC=CCCl; broken C-C in CC(C)C=CCCl 311, F-H in hydrogen fluoride (F) 570; formed C-F in fluoromethane (CF) 461, C-H in CCC=CCCl 354; ΔH 881 - 815 = 66 kJ/mol